Enthalpies of homolysis, computed (gas phase, 298.15 K, ±0.5 kcal/mol):

**NCC=CCO[N+](=O)[O-]**

bond: radicals formed; enthalpy of homolysis (kcal/mol)
- C-H: NCC=[C]CO[N+](=O)[O-] + [H]; 110.5
- C-H: NC[C]=CCO[N+](=O)[O-] + [H]; 109.0
- C-C: [CH]=CCN + [CH2]O[N+](=O)[O-]; 101.4
- N-H: [NH]CC=CCO[N+](=O)[O-] + [H]; 100.6
- C-C: [CH2]N + [CH]=CCO[N+](=O)[O-]; 95.0
- C-H: NCC=C[CH]O[N+](=O)[O-] + [H]; 85.6
- C-H: N[CH]C=CCO[N+](=O)[O-] + [H]; 76.7
- C-N: [NH2] + [CH2]C=CCO[N+](=O)[O-]; 71.1
- C-O: [CH2]C=CCN + [O][N+](=O)[O-]; 68.3
- N-O: NCC=CC[O] + O=[N+][O-]; 42.0

**NCCC=CCC=O**

- C-H: NCCC=[C]CC=O + [H]; 108.9
- C-H: NCC[C]=CCC=O + [H]; 107.9
- C-C: [CH2]CN + [CH]=CCC=O; 102.6
- N-H: [NH]CCC=CCC=O + [H]; 100.8
- C-C: [CH]=CCCN + [CH2]C=O; 94.4
- C-H: N[CH]CC=CCC=O + [H]; 91.9
- C-H: NCCC=CC[C]=O + [H]; 89.6
- C-N: [NH2] + [CH2]CC=CCC=O; 87.6
- C-H: NC[CH]C=CCC=O + [H]; 86.5
- C-H: NCCC=C[CH]C=O + [H]; 80.0
- C-C: [CH2]C=CCCN + [CH]=O; 69.3
- C-C: [CH2]N + [CH2]C=CCC=O; 69.0

**NCCC=CCCN**

- C-H: NCC[C]=CCCN + [H]; 108.4
- C-C: [CH2]CN + [CH]=CCCN; 101.7
- N-H: [NH]CCC=CCCN + [H]; 100.9
- C-H: N[CH]CC=CCCN + [H]; 92.7
- C-H: NC[CH]C=CCCN + [H]; 87.3
- C-N: [NH2] + [CH2]CC=CCCN; 86.3
- C-C: [CH2]N + [CH2]C=CCCN; 68.2